## Bond dissociation enthalpies of CC(=O)CSCC(C)(C)C, calculated (gas phase, 298.15 K, ±0.02 eV)

bond: radicals formed | bond dissociation enthalpy (eV)
C-H: [CH2]C(C)(C)CSCC(C)=O + hydrogen atom, [H] | 4.436
C-H: [CH2]C(=O)CSCC(C)(C)C + hydrogen atom, [H] | 4.164
C-H: CC(=O)CS[CH]C(C)(C)C + hydrogen atom, [H] | 4.074
C-C: methyl radical, [CH3] + CC(C)(C)CSC[C]=O | 3.720
C-H: CC(=O)[CH]SCC(C)(C)C + hydrogen atom, [H] | 3.699
C-C: C[C](C)CSCC(C)=O + methyl radical, [CH3] | 3.696
C-C: [CH2]SCC(C)=O + tert-butyl radical, C[C](C)C | 3.489
C-C: acetyl radical, C[C]=O + [CH2]SCC(C)(C)C | 3.318
C-S: CC(=O)C[S] + [CH2]C(C)(C)C | 3.301
C-S: [CH2]C(C)=O + CC(C)(C)C[S] | 2.936